Isomers of C4H7BO3S (computed, isolated molecules, 298.15 K, machine-learned potential, ±0.4 kcal/mol)

isomer: enthalpy above the lowest of these (kcal/mol)
CSCC(=C=O)B(O)O: 0.0
OB(O)C(=S)C[C@@H]1CO1: 30.0
C[S@@](=O)C=C=CB(O)O: 38.3
C[S@@](=O)C#CCB(O)O: 47.3